## Calculated bond dissociation enthalpies of N#CC(O)(CCF)C(F)(F)F (isolated molecules, 298.15 K, ±0.5 kcal/mol)

bond  radicals formed                                bond dissociation enthalpy (kcal/mol)
C-C   N#C[C](O)CCF + F[C](F)F                        80.7
C-C   N#C[C](O)C(F)(F)F + [CH2]CF                    81.9
C-O   N#C[C](CCF)C(F)(F)F + hydroxyl radical ([OH])  87.1
C-C   [CH2]C(O)(C#N)C(F)(F)F + [CH2]F                94.3
C-H   N#CC(O)(C[CH]F)C(F)(F)F + hydrogen atom ([H])  101.2
C-H   N#CC(O)([CH]CF)C(F)(F)F + hydrogen atom ([H])  103.0
C-C   [C]#N + O[C](CCF)C(F)(F)F                      107.6
O-H   N#CC([O])(CCF)C(F)(F)F + hydrogen atom ([H])   112.3
C-F   [CH2]CC(O)(C#N)C(F)(F)F + fluorine atom ([F])  112.7
C-F   N#CC(O)(CCF)[C](F)F + fluorine atom ([F])      126.7